Bond strengths of CC(=O)CC(=O)C(=O)CCl, calculated (isolated molecules, 298.15 K, machine-learned potential, ±0.5 kcal/mol):

| bond | radicals formed | bond dissociation enthalpy (kcal/mol) |
| --- | --- | --- |
| C-Cl | [CH2]C(=O)C(=O)CC(C)=O + chlorine atom ([Cl]) | 73.8 |
| C-C | CC(=O)C[C]=O + O=[C]CCl | 74.0 |
| C-C | acetyl radical (C[C]=O) + [CH2]C(=O)C(=O)CCl | 76.2 |
| C-C | [CH2]C(C)=O + O=[C]C(=O)CCl | 76.7 |
| C-C | CC(=O)CC(=O)[C]=O + [CH2]Cl | 78.3 |
| C-C | methyl radical ([CH3]) + O=[C]CC(=O)C(=O)CCl | 86.7 |
| C-H | CC(=O)CC(=O)C(=O)[CH]Cl + hydrogen atom ([H]) | 88.3 |
| C-H | CC(=O)[CH]C(=O)C(=O)CCl + hydrogen atom ([H]) | 92.9 |
| C-H | [CH2]C(=O)CC(=O)C(=O)CCl + hydrogen atom ([H]) | 96.6 |